# Computed tautomers (gas phase, 298.15 K, machine-learned potential, ±0.018 eV)

tautomer A: tautomer B, ΔH (A to B) (eV), ΔG (A to B) (eV)
C=CC=C(O)C(=C)O: C=CCC(=O)C(C)=O, -0.569, -0.608
C=CC=C(O)C(C)=O: C=CCC(=O)C(C)=O, 0.166, 0.120
C=CCC(=O)C(=C)O: C=CCC(=O)C(C)=O, -0.193, -0.238
C=C(O)C(=O)C=CC: C=CCC(=O)C(C)=O, 0.008, -0.034
O=CC(O)=C(O)C(O)O: O=C(O)C(O)C(=O)CO, -0.894, -0.851
OC=C(O)C(O)=C(O)O: O=C(O)C(O)C(=O)CO, -1.335, -1.301
O=CC(O)C(O)=C(O)O: O=C(O)C(O)C(=O)CO, -1.155, -1.096
O=C(O)C(O)C(O)=CO: O=C(O)C(O)C(=O)CO, -0.473, -0.445
OCC1=CC=CC(=S)C1: OCc1cccc(S)c1, -1.029, -1.036
OC=C(CO)CO: O=CC(CO)CO, -0.402, -0.373
O=[N+]([O-])C=C1NN=NO1: O=[N+]([O-])Cc1nnno1, -0.287, -0.330
[O-][N+](O)=C=C1N=NNO1: O=[N+]([O-])Cc1nnno1, -3.032, -3.013
[O-][N+](O)=C=C1NN=NO1: O=[N+]([O-])Cc1nnno1, -2.039, -2.085
O=[N+]([O-])C=C1N=NNO1: O=[N+]([O-])Cc1nnno1, -1.319, -1.345
C=CC(O)=CC1CO1: C=CC(=O)CC1CO1, -0.157, -0.184
NCC1=CCC(=O)N1: NCc1ccc(O)[nH]1, 0.401, 0.388
NCC1=CCC(O)=N1: NCc1ccc(O)[nH]1, -0.113, -0.131
CC(C)CC(C)C=CO: CC(C)CC(C)CC=O, -0.349, -0.352